Enthalpies of isomers, computed (gas phase, 298.15 K):

**C15H15N5O4 (±1 kcal/mol)**

| isomer | ΔH relative to the lowest isomer listed (kcal/mol) |
| --- | --- |
| C#C[C@@](Cc1cccc(C(=O)c2nnn[nH]2)c1)(OC(C)C)[N+](=O)[O-] | 22.8 |
| O=C(Oc1ccccc1)/C(=N/[C@@H]1CC[C@H](/C=N/O)C1)c1nnon1 | 0.0 |

**C8H14N2O (±0.5 kcal/mol)**

| isomer | ΔH relative to the lowest isomer listed (kcal/mol) |
| --- | --- |
| CN(C)c1cocc1N(C)C | 6.9 |
| CN(C)c1ccc(N(C)C)o1 | 0.0 |

**C7H13NO (±0.4 kcal/mol)**

| isomer | ΔH relative to the lowest isomer listed (kcal/mol) |
| --- | --- |
| NCCC=C=CCCO | 45.4 |
| C=CN[C@@H](C=C)COC | 44.9 |
| C=CCCC(=N)OCC | 19.6 |
| CCCN(C)/C=C/C=O | 19.5 |
| C=CCNC(=O)CCC | 4.6 |
| CC(=O)[C@@H]1CCC[C@H]1N | 0.0 |

**C9H17N3O (±0.2 kcal/mol)**

| isomer | ΔH relative to the lowest isomer listed (kcal/mol) |
| --- | --- |
| CN[C@@H]1CC[C@H]2CCN(C(N)=O)[C@@H]21 | 11.8 |
| CN[C@@H]1CC[C@@H]2CCN(C(N)=O)[C@H]21 | 9.6 |
| CN[C@@H]1CC[C@H]2CCN(C(N)=O)[C@H]21 | 0.0 |
| CN[C@@H]1CC[C@@H]2CCN(C(N)=O)[C@@H]21 | 0.0 |